Computed positions (bohr) and forces (hartree/bohr, ±0.00018), a distorted molecule. Atoms in the order of the SMILES, hydrogens last

**CC/N=C/B(O)O**

Energy above the relaxed shape: 0.2029 hartree

Positions:
C1 -3.070 2.435 2.928
C2 -2.532 1.343 0.164
N3 -0.678 -0.362 -0.383
C4 1.037 -0.124 -1.602
B5 3.357 -2.160 -1.569
O6 5.437 -1.867 -3.466
O7 3.152 -4.431 0.416
H8 -3.032 0.993 4.176
H9 -4.274 3.820 2.957
H10 -0.787 4.026 2.756
H11 -2.323 2.865 -1.554
H12 -4.529 0.173 -0.307
H13 1.014 1.609 -2.946
H14 6.732 -3.147 -3.264
H15 1.612 -3.899 1.166

Forces:
C1 0.1788 0.0075 -0.1052
C2 -0.1179 0.0243 -0.0581
N3 -0.1926 -0.0772 0.2282
C4 0.2381 0.0433 -0.1943
B5 0.0363 -0.0499 -0.0053
O6 -0.0560 -0.0158 0.0625
O7 0.0252 0.0788 -0.0789
H8 0.0022 -0.0357 0.0484
H9 -0.0789 0.0656 0.0013
H10 -0.0592 -0.0475 0.0268
H11 -0.0130 -0.0156 0.0446
H12 0.0475 0.0306 0.0062
H13 0.0152 -0.0124 0.0098
H14 -0.0078 0.0040 0.0015
H15 -0.0179 -0.0002 0.0125